Enthalpies of homolysis (calculated, isolated molecules, 298.15 K, ±1.9 kJ/mol)

C#Cc1cccs1

bond: radicals formed; enthalpy of homolysis (kJ/mol)
C-C: [C]#C + [c]1cccs1; 604.1
C-H: [C]#Cc1cccs1 + [H]; 529.9
C-H: C#Cc1cc[c]s1 + [H]; 491.9
C-H: C#Cc1[c]ccs1 + [H]; 487.7
C-H: C#Cc1c[c]cs1 + [H]; 484.2

C#CC#CCC#C

C-C: [C]#C + [C]#CCC#C; 680.1
C-H: [C]#CCC#CC#C + [H]; 559.5
C-H: [C]#CC#CCC#C + [H]; 549.6
C-C: [C]#CC#C + C#C[CH2]; 461.3
C-C: C#CC#C[CH2] + [C]#C; 450.6
C-H: C#CC#C[CH]C#C + [H]; 329.8

C#CCB(O)O

B-O: C#CC[B]O + [OH]; 629.7
C-H: [C]#CCB(O)O + [H]; 553.0
C-C: [C]#C + [CH2]B(O)O; 518.5
O-H: C#CCB([O])O + [H]; 486.3
C-B: C#C[CH2] + O[B]O; 400.9
C-H: C#C[CH]B(O)O + [H]; 363.8

C#CCBr

C-H: [C]#CCBr + [H]; 560.3
C-C: [C]#C + [CH2]Br; 509.1
C-H: C#C[CH]Br + [H]; 369.9
C-Br: C#C[CH2] + [Br]; 236.6

C#CCC#CC(F)(F)F

C-H: [C]#CCC#CC(F)(F)F + [H]; 560.7
C-C: [C]#CCC#C + F[C](F)F; 525.7
C-F: C#CCC#C[C](F)F + [F]; 495.4
C-C: C#C[CH2] + [C]#CC(F)(F)F; 473.2
C-C: [C]#C + [CH2]C#CC(F)(F)F; 464.8
C-H: C#C[CH]C#CC(F)(F)F + [H]; 341.5

C#CCC#CCC#C

C-H: [C]#CCC#CCC#C + [H]; 558.8
C-C: C#C[CH2] + [C]#CCC#C; 464.3
C-C: [C]#C + C#CCC#C[CH2]; 463.9
C-H: C#C[CH]C#CCC#C + [H]; 337.2

C#CCC#CCC(C)=O

C-H: [C]#CCC#CCC(C)=O + [H]; 559.2
C-C: [C]#CCC#C + [CH2]C(C)=O; 496.8
C-C: C#C[CH2] + [C]#CCC(C)=O; 465.7
C-C: [C]#C + [CH2]C#CCC(C)=O; 464.3
C-H: C#CCC#CCC([CH2])=O + [H]; 401.0
C-C: C#CCC#CC[C]=O + [CH3]; 359.7
C-H: C#CCC#C[CH]C(C)=O + [H]; 348.8
C-H: C#C[CH]C#CCC(C)=O + [H]; 337.1
C-C: C#CCC#C[CH2] + C[C]=O; 300.3

C#CCC#CCC=C

C-H: [C]#CCC#CCC=C + [H]; 558.6
C-H: [CH]=CCC#CCC#C + [H]; 468.4
C-C: [C]#C + [CH2]C#CCC=C; 464.2
C-C: C#C[CH2] + [C]#CCC=C; 463.5
C-C: [C]#CCC#C + [CH2]C=C; 462.2
C-H: C#CCC#CC[C]=C + [H]; 456.7
C-C: C#CCC#C[CH2] + [CH]=C; 374.0
C-H: C#C[CH]C#CCC=C + [H]; 336.4
C-H: C#CCC#C[CH]C=C + [H]; 329.6